**Heats of reaction, calculated (gas phase, 298.15 K, ±3 kJ/mol)**

| reaction | type | reaction enthalpy (kJ/mol) | ΔG (kJ/mol) | log10 K |
| --- | --- | --- | --- | --- |
| CN(C)C1NC1c1ccc(Cl)cc1 + chlorine, ClCl → CN(C)C1NC1c1ccc(Cl)c(Cl)c1 + hydrogen chloride, Cl | chlorination of the aromatic ring | -117 | -114 | 20.0 |
| CN(C)C1NC1c1ccc(Cl)cc1 + chlorine, ClCl → CN(C)C1NC1c1ccc(Cl)cc1Cl + hydrogen chloride, Cl | chlorination of the aromatic ring | -125 | -122 | 21.5 |
| CN(C)C1NC1c1ccc(Cl)cc1 + chlorine, ClCl → CN(C)C1(Cl)NC1c1ccc(Cl)cc1 + hydrogen chloride, Cl | chlorination of a saturated carbon | -146 | -143 | 25.0 |
| CN(C)C1NC1c1ccc(Cl)cc1 + nitric acid, O[N+](=O)[O-] → CN(C)C1NC1c1ccc(Cl)c([N+](=O)[O-])c1 + water, O | nitration of the aromatic ring with nitric acid | -102 | -96 | 16.8 |